Tautomers (calculated, gas phase, 298.15 K, machine-learned potential, ±0.2 kcal/mol)

tautomer A	tautomer B	ΔH (A to B) (kcal/mol)	ΔG (A to B) (kcal/mol)
O=CC1CS1	OC=C1CS1	17.6	17.4